Computed geometry of C=Cc1cc(N(C)[Si](C)(C)C)ccn1, C11H18N2Si (isolated molecules, Å, at the energy minimum):

32
C=Cc1cc(N(C)[Si](C)(C)C)ccn1
C 0.066 2.044 -3.051
H -0.665 -2.966 -1.079
H 0.866 1.642 -3.673
H -0.196 -0.360 -3.382
H -0.762 -4.198 1.014
C -0.178 -1.067 -0.138
C 0.200 -0.689 3.588
H -1.312 -1.466 -2.585
N -0.106 -0.303 -1.292
C -1.209 2.301 -0.338
H 2.004 1.530 0.397
Si 0.144 1.440 -1.290
C 0.045 -0.517 1.136
H 0.289 0.527 1.258
H 0.417 -1.836 -2.646
C -0.312 -1.030 -2.538
H -0.889 1.827 -3.530
H 1.969 2.957 -0.635
N -0.324 -2.620 2.242
H -1.277 1.999 0.705
H 0.182 3.130 -3.033
H -0.047 -2.416 4.753
H 0.345 -0.853 5.681
C 1.831 1.874 -0.621
H 2.604 1.433 -1.252
H -1.045 3.380 -0.364
H 0.413 0.374 3.583
C -0.475 -2.437 -0.160
C -0.037 -1.306 2.275
C 0.164 -1.357 4.743
C -0.531 -3.139 1.038
H -2.176 2.102 -0.804

Rotational constants (GHz): 1.056, 0.380, 0.308